Conformers (computed, gas phase, atoms numbered as in the SMILES, hydrogens last, ±0.4 kJ/mol):

CC(C)(C)N1CN[C@H](B(O)OC=O)C1

{"conformer": "1", "shape": "C1-C2-N5-C6 -65°; N7-C8-B9-O10 7°; C8-B9-O10-H28 0°; C8-B9-O11-C12 -178°; B9-O11-C12-O13 -177°; hydrogen bond O10-H···N7 2.07 Å", "delta_e_kj_per_mol": 0.0}
{"conformer": "2", "shape": "C1-C2-N5-C6 172°; N7-C8-B9-O10 -69°; C8-B9-O10-H28 -2°; C8-B9-O11-C12 -178°; B9-O11-C12-O13 179°; hydrogen bond O10-H···N5 1.89 Å", "delta_e_kj_per_mol": 8.1}
{"conformer": "3", "shape": "C1-C2-N5-C6 54°; N7-C8-B9-O10 22°; C8-B9-O10-H28 1°; C8-B9-O11-C12 -176°; B9-O11-C12-O13 -179°", "delta_e_kj_per_mol": 13.0}
{"conformer": "4", "shape": "C1-C2-N5-C6 59°; N7-C8-B9-O10 -14°; C8-B9-O10-H28 -177°; C8-B9-O11-C12 0°; B9-O11-C12-O13 -180°", "delta_e_kj_per_mol": 20.2}
{"conformer": "5", "shape": "C1-C2-N5-C6 59°; N7-C8-B9-O10 143°; C8-B9-O10-H28 -4°; C8-B9-O11-C12 177°; B9-O11-C12-O13 176°", "delta_e_kj_per_mol": 22.4}

CC(C)(C)N1CN[C@H](C(=O)n2nnc(C=O)n2)[C@@H]1B(O)O

{"conformer": "1", "shape": "C1-C2-N5-C6 173°; N7-C8-C9-O10 -16°; C8-C9-N11-N12 173°; N13-C14-C15-O16 180°; C8-C18-B19-O20 -110°; hydrogen bond O20-H···N5 2.08 Å", "delta_e_kj_per_mol": 0.0}
{"conformer": "2", "shape": "C1-C2-N5-C6 56°; N7-C8-C9-O10 -14°; C8-C9-N11-N12 175°; N13-C14-C15-O16 -179°; C8-C18-B19-O20 67°; hydrogen bond O21-H···N5 2.07 Å", "delta_e_kj_per_mol": 0.0}
{"conformer": "3", "shape": "C1-C2-N5-C6 173°; N7-C8-C9-O10 -17°; C8-C9-N11-N12 -1°; N13-C14-C15-O16 -179°; C8-C18-B19-O20 68°; hydrogen bond O21-H···N5 2.08 Å", "delta_e_kj_per_mol": 1.6}
{"conformer": "4", "shape": "C1-C2-N5-C6 173°; N7-C8-C9-O10 -16°; C8-C9-N11-N12 175°; N13-C14-C15-O16 0°; C8-C18-B19-O20 -110°; hydrogen bond O20-H···N5 2.09 Å", "delta_e_kj_per_mol": 4.1}
{"conformer": "5", "shape": "C1-C2-N5-C6 170°; N7-C8-C9-O10 -109°; C8-C9-N11-N12 14°; N13-C14-C15-O16 0°; C8-C18-B19-O20 136°", "delta_e_kj_per_mol": 42.2}

CC(C)(C)N1CNC[C@H](CC/C(Cc2nc(F)ns2)=N/O)C1

{"conformer": "1", "shape": "C1-C2-N5-C6 60°; C8-C9-C10-C11 -179°; C9-C10-C11-C12 -53°; C10-C11-C12-C13 -65°; C11-C12-C13-C14 -99°; C2 on N5 equatorial; C10 on C9 equatorial", "delta_e_kj_per_mol": 0.0}
{"conformer": "2", "shape": "C1-C2-N5-C6 -178°; C8-C9-C10-C11 173°; C9-C10-C11-C12 -177°; C10-C11-C12-C13 -176°; C11-C12-C13-C14 96°; C2 on N5 equatorial; C10 on C9 equatorial", "delta_e_kj_per_mol": 4.1}
{"conformer": "3", "shape": "C1-C2-N5-C6 59°; C8-C9-C10-C11 64°; C9-C10-C11-C12 174°; C10-C11-C12-C13 -72°; C11-C12-C13-C14 -99°; C2 on N5 equatorial; C10 on C9 equatorial", "delta_e_kj_per_mol": 4.3}
{"conformer": "4", "shape": "C1-C2-N5-C6 -57°; C8-C9-C10-C11 -180°; C9-C10-C11-C12 -51°; C10-C11-C12-C13 -64°; C11-C12-C13-C14 -93°; C2 on N5 equatorial; C10 on C9 equatorial", "delta_e_kj_per_mol": 5.3}
{"conformer": "5", "shape": "C1-C2-N5-C6 -175°; C8-C9-C10-C11 179°; C9-C10-C11-C12 -168°; C10-C11-C12-C13 69°; C11-C12-C13-C14 -114°; C2 on N5 equatorial; C10 on C9 equatorial", "delta_e_kj_per_mol": 10.0}

CC(C)(C)N1CNC[C@H](CC/C(Cc2nc(F)ns2)=N\O)C1

{"conformer": "1", "shape": "C1-C2-N5-C6 61°; C8-C9-C10-C11 65°; C9-C10-C11-C12 176°; C10-C11-C12-C13 -93°; C11-C12-C13-C14 -70°; C2 on N5 equatorial; C10 on C9 equatorial", "delta_e_kj_per_mol": 0.0}
{"conformer": "2", "shape": "C1-C2-N5-C6 -53°; C8-C9-C10-C11 151°; C9-C10-C11-C12 60°; C10-C11-C12-C13 -101°; C11-C12-C13-C14 -65°; C2 on N5 equatorial; C10 on C9 equatorial", "delta_e_kj_per_mol": 0.4}
{"conformer": "3", "shape": "C1-C2-N5-C6 -60°; C8-C9-C10-C11 66°; C9-C10-C11-C12 177°; C10-C11-C12-C13 60°; C11-C12-C13-C14 58°; C2 on N5 equatorial; C10 on C9 equatorial", "delta_e_kj_per_mol": 1.6}
{"conformer": "4", "shape": "C1-C2-N5-C6 -59°; C8-C9-C10-C11 171°; C9-C10-C11-C12 -178°; C10-C11-C12-C13 98°; C11-C12-C13-C14 -59°; C2 on N5 equatorial; C10 on C9 equatorial", "delta_e_kj_per_mol": 2.1}
{"conformer": "5", "shape": "C1-C2-N5-C6 -59°; C8-C9-C10-C11 65°; C9-C10-C11-C12 179°; C10-C11-C12-C13 -21°; C11-C12-C13-C14 -71°; C2 on N5 equatorial; C10 on C9 equatorial", "delta_e_kj_per_mol": 2.8}